Enthalpies of homolysis, calculated (isolated molecules, 298.15 K, from a machine-learned potential, ±1.9 kJ/mol)

**C=Cc1csc(Cl)n1**

bond: radicals formed | enthalpy of homolysis (kJ/mol)
- C-C: [CH]=C + Clc1n[c]cs1 | 503.4
- C-H: C=Cc1[c]sc(Cl)n1 + [H] | 495.7
- C-H: [CH]=Cc1csc(Cl)n1 + [H] | 471.4
- C-H: C=[C]c1csc(Cl)n1 + [H] | 462.9
- C-Cl: C=Cc1cs[c]n1 + [Cl] | 388.8

**OCC1CCSCC1**

- O-H: [O]CC1CCSCC1 + [H] | 437.9
- C-H: OCC1[CH]CSCC1 + [H] | 414.2
- C-H: OC[C]1CCSCC1 + [H] | 409.2
- C-H: O[CH]C1CCSCC1 + [H] | 398.6
- C-O: [OH] + [CH2]C1CCSCC1 | 394.1
- C-H: OCC1C[CH]SCC1 + [H] | 393.3
- C-C: [CH2]O + [CH]1CCSCC1 | 359.5